**Deprotonation enthalpies of C=CCNCC(C)C (calculated, isolated molecules, 298.15 K, ±1.9 kJ/mol)**

ion formed: atom; deprotonation enthalpy (kJ/mol)
C=CC[N-]CC(C)C: N; 1610